Computed enthalpies of homolysis of FCOCC(F)(F)F (isolated molecules, 298.15 K, machine-learned potential, ±0.5 kcal/mol)

bond,radicals formed,enthalpy of homolysis (kcal/mol)
C-F,[F] (fluorine atom) + [CH2]OCC(F)(F)F,116.3
C-O,[CH2]F + [O]CC(F)(F)F,94.2
C-O,[O]CF + [CH2]C(F)(F)F,82.8
C-C,[CH2]OCF + F[C](F)F,95.6
C-F,FCOC[C](F)F + [F] (fluorine atom),127.2
C-H,F[CH]OCC(F)(F)F + [H] (hydrogen atom),99.9
C-H,FCO[CH]C(F)(F)F + [H] (hydrogen atom),98.6